## Tautomers, computed (gas phase, 298.15 K, ±0.6 kcal/mol)

tautomer A: tautomer B, ΔH (A to B) (kcal/mol), ΔG (A to B) (kcal/mol)
OC1=NC(Cc2ccccc2)=CC1: Oc1ccc(Cc2ccccc2)[nH]1, -1.5, -2.0
O=C1CC=C(Cc2ccccc2)N1: Oc1ccc(Cc2ccccc2)[nH]1, 9.7, 9.5